One bond to hydrogen stretched or pressed, calculated positions (Å) and forces (eV/Å, ±0.009). Atoms in the order of the SMILES, hydrogens last

| molecule | bond | relaxed length (Å) | length (Å) | force on H, away from its neighbour (eV/Å) | energy above the relaxed shape (eV) |
| --- | --- | --- | --- | --- | --- |
| Cc1ccc([C@@H]2C=C[C@@H](C)C=C2)cc1 | C3–H18 | 1.082 | 0.953 | 6.583 | 0.375 |
| CP(C)/C=C(\Oc1ccccc1)C1CC1 | C9–H24 | 1.080 | 1.297 | -4.175 | 0.552 |

**Cc1ccc([C@@H]2C=C[C@@H](C)C=C2)cc1**

atom x y z Fx Fy Fz
C1 0.875 4.634 -1.636 0.042 -0.002 0.018
C2 0.831 3.247 -1.059 -0.132 -0.118 -0.012
C3 1.874 2.763 -0.274 -5.083 -3.634 -1.021
C4 1.816 1.491 0.287 -0.121 -0.053 -0.044
C5 0.715 0.667 0.076 0.054 -0.009 0.026
C6 0.644 -0.723 0.680 0.001 -0.029 0.004
C7 0.585 -1.773 -0.393 0.033 0.007 -0.026
C8 -0.374 -2.693 -0.485 -0.001 -0.004 -0.014
C9 -1.505 -2.832 0.487 -0.005 -0.011 0.016
C10 -1.491 -4.219 1.139 0.007 0.014 0.002
C11 -1.474 -1.757 1.532 -0.008 -0.002 -0.006
C12 -0.516 -0.835 1.630 -0.011 0.013 0.024
C13 -0.328 1.146 -0.715 -0.024 -0.004 -0.022
C14 -0.270 2.415 -1.274 0.005 0.036 -0.014
H15 0.333 4.685 -2.578 0.002 -0.002 -0.005
H16 0.418 5.352 -0.953 -0.002 0.003 -0.005
H17 1.901 4.953 -1.813 -0.021 0.005 -0.003
H18 2.638 3.311 -0.119 5.281 3.784 1.065
H19 2.640 1.134 0.894 0.006 0.007 0.002
H20 1.571 -0.864 1.249 -0.014 0.006 -0.004
H21 1.376 -1.744 -1.135 -0.020 -0.003 0.023
H22 -0.343 -3.411 -1.298 0.001 0.006 0.009
H23 -2.448 -2.747 -0.066 -0.001 0.007 -0.002
H24 -0.574 -4.353 1.711 0.007 -0.003 -0.001
H25 -1.544 -5.003 0.384 -0.004 -0.004 -0.006
H26 -2.337 -4.339 1.815 -0.011 -0.001 0.003
H27 -2.281 -1.762 2.256 0.011 -0.001 -0.005
H28 -0.561 -0.096 2.422 0.003 -0.012 -0.012
H29 -1.188 0.512 -0.896 0.004 0.010 0.006
H30 -1.089 2.766 -1.890 0.000 -0.005 0.006

**CP(C)/C=C(\Oc1ccccc1)C1CC1**

atom x y z Fx Fy Fz
C1 -0.208 -2.742 -0.476 -0.007 0.012 -0.004
P2 -0.822 -1.980 -2.034 -0.015 0.004 0.002
C3 -2.505 -2.721 -2.071 -0.003 -0.014 -0.022
C4 -1.293 -0.326 -1.455 0.047 0.003 0.012
C5 -0.428 0.564 -0.958 -0.055 -0.001 -0.017
O6 0.913 0.217 -0.955 0.021 -0.006 0.037
C7 1.628 0.370 0.208 0.063 0.011 -0.036
C8 1.055 0.203 1.463 -0.141 -0.047 0.239
C9 1.858 0.314 2.595 -1.542 -0.438 3.337
C10 3.218 0.577 2.476 -0.068 -0.015 0.255
C11 3.778 0.729 1.211 -0.054 -0.019 -0.055
C12 2.988 0.628 0.074 0.010 0.007 -0.003
C13 -0.716 1.934 -0.476 0.021 0.030 0.001
C14 -2.075 2.556 -0.639 0.004 -0.024 -0.007
C15 -1.605 2.164 0.726 -0.006 0.013 0.003
H16 -0.069 -3.809 -0.646 -0.003 -0.012 0.000
H17 0.755 -2.310 -0.212 0.003 -0.001 0.005
H18 -0.908 -2.597 0.348 0.006 -0.001 -0.003
H19 -3.082 -2.275 -2.880 0.005 -0.004 0.013
H20 -3.039 -2.580 -1.130 0.006 -0.006 0.001
H21 -2.418 -3.789 -2.273 -0.004 0.018 0.006
H22 -2.320 -0.014 -1.596 -0.013 0.001 0.000
H23 0.002 -0.019 1.550 0.008 0.005 -0.014
H24 1.326 0.159 3.768 1.714 0.496 -3.775
H25 3.835 0.660 3.358 0.015 0.000 -0.002
H26 4.835 0.929 1.107 -0.002 0.003 0.013
H27 3.402 0.742 -0.917 0.000 -0.002 0.007
H28 0.129 2.603 -0.567 -0.015 -0.013 -0.002
H29 -2.102 3.605 -0.889 -0.001 0.009 -0.003
H30 -2.850 1.961 -1.097 0.007 0.008 0.006
H31 -2.049 1.283 1.164 -0.005 -0.007 0.005
H32 -1.320 2.940 1.421 -0.001 -0.008 0.000